**Bond strengths, computed (isolated molecules, 298.15 K, from a machine-learned potential, ±0.5 kcal/mol)**

CC(=CS)C1CC1:

bond: radicals formed; bond dissociation enthalpy (kcal/mol)
- S-H: CC(=C[S])C1CC1 + hydrogen atom, [H]; 77.1
- C-H: [CH2]C(=CS)C1CC1 + hydrogen atom, [H]; 85.2
- C-S: [CH]=C(C)C1CC1 + sulfanyl radical, [SH]; 87.4
- C-H: CC(=CS)[C]1CC1 + hydrogen atom, [H]; 93.2
- C-C: methyl radical, [CH3] + SC=[C]C1CC1; 97.3
- C-H: CC(=[C]S)C1CC1 + hydrogen atom, [H]; 104.4
- C-C: C[C]=CS + [CH]1CC1; 108.0
- C-H: CC(=CS)C1[CH]C1 + hydrogen atom, [H]; 108.7

CCC(=CBr)C1CC1:

- C-C: methyl radical, [CH3] + [CH2]C(=CBr)C1CC1; 75.5
- C-Br: [CH]=C(CC)C1CC1 + bromine atom, [Br]; 81.4
- C-H: C[CH]C(=CBr)C1CC1 + hydrogen atom, [H]; 85.6
- C-C: ethyl radical, [CH2]C + BrC=[C]C1CC1; 94.4
- C-H: CCC(=CBr)[C]1CC1 + hydrogen atom, [H]; 94.5
- C-H: [CH2]CC(=CBr)C1CC1 + hydrogen atom, [H]; 101.8
- C-C: CC[C]=CBr + [CH]1CC1; 105.7
- C-H: CCC(=CBr)C1[CH]C1 + hydrogen atom, [H]; 108.3
- C-H: CCC(=[C]Br)C1CC1 + hydrogen atom, [H]; 108.7

CCC=C(C)C1CC1:

- C-C: methyl radical, [CH3] + [CH2]C=C(C)C1CC1; 73.6
- C-H: C[CH]C=C(C)C1CC1 + hydrogen atom, [H]; 83.8
- C-H: [CH2]C(=CCC)C1CC1 + hydrogen atom, [H]; 87.8
- C-H: CCC=C(C)[C]1CC1 + hydrogen atom, [H]; 94.9
- C-C: CCC=[C]C1CC1 + methyl radical, [CH3]; 96.9
- C-C: ethyl radical, [CH2]C + [CH]=C(C)C1CC1; 99.5
- C-H: [CH2]CC=C(C)C1CC1 + hydrogen atom, [H]; 101.7
- C-C: C[C]=CCC + [CH]1CC1; 106.6
- C-H: CC[C]=C(C)C1CC1 + hydrogen atom, [H]; 108.0
- C-H: CCC=C(C)C1[CH]C1 + hydrogen atom, [H]; 108.4

CCC=C(N)C1CC1:

- C-C: methyl radical, [CH3] + [CH2]C=C(N)C1CC1; 71.6
- C-H: C[CH]C=C(N)C1CC1 + hydrogen atom, [H]; 82.0
- N-H: CCC=C([NH])C1CC1 + hydrogen atom, [H]; 86.1
- C-H: CCC=C(N)[C]1CC1 + hydrogen atom, [H]; 97.0
- C-N: CCC=[C]C1CC1 + amino radical, [NH2]; 99.3
- C-H: [CH2]CC=C(N)C1CC1 + hydrogen atom, [H]; 101.3
- C-C: ethyl radical, [CH2]C + [CH]=C(N)C1CC1; 101.3
- C-C: CCC=[C]N + [CH]1CC1; 107.4
- C-H: CCC=C(N)C1[CH]C1 + hydrogen atom, [H]; 108.8
- C-H: CC[C]=C(N)C1CC1 + hydrogen atom, [H]; 111.0

CS(=O)C=C(N)C1CC1:

- C-S: methyl radical, [CH3] + NC(=C[S]=O)C1CC1; 48.6
- C-S: C[S]=O + [CH]=C(N)C1CC1; 71.5
- N-H: CS(=O)C=C([NH])C1CC1 + hydrogen atom, [H]; 93.2
- C-H: CS(=O)C=C(N)[C]1CC1 + hydrogen atom, [H]; 98.4
- C-H: [CH2]S(=O)C=C(N)C1CC1 + hydrogen atom, [H]; 102.0
- C-N: CS(=O)C=[C]C1CC1 + amino radical, [NH2]; 102.9
- C-C: CS(=O)C=[C]N + [CH]1CC1; 106.5
- C-H: CS(=O)C=C(N)C1[CH]C1 + hydrogen atom, [H]; 109.0
- C-H: CS(=O)[C]=C(N)C1CC1 + hydrogen atom, [H]; 111.1

N#CCC(=CO)C1CC1:

- C-H: N#C[CH]C(=CO)C1CC1 + hydrogen atom, [H]; 79.6
- O-H: N#CCC(=C[O])C1CC1 + hydrogen atom, [H]; 80.9
- C-C: [CH2]C#N + OC=[C]C1CC1; 92.7
- C-H: N#CCC(=CO)[C]1CC1 + hydrogen atom, [H]; 94.3
- C-C: [C]#N + [CH2]C(=CO)C1CC1; 105.8
- C-H: N#CCC(=CO)C1[CH]C1 + hydrogen atom, [H]; 107.9
- C-H: N#CCC(=[C]O)C1CC1 + hydrogen atom, [H]; 110.5
- C-O: [CH]=C(CC#N)C1CC1 + hydroxyl radical, [OH]; 110.6
- C-C: N#CC[C]=CO + [CH]1CC1; 113.6

NC=C(CO)C1CC1:

- C-O: [CH2]C(=CN)C1CC1 + hydroxyl radical, [OH]; 78.4
- C-H: NC=C([CH]O)C1CC1 + hydrogen atom, [H]; 81.9
- N-H: [NH]C=C(CO)C1CC1 + hydrogen atom, [H]; 84.4
- C-H: NC=C(CO)[C]1CC1 + hydrogen atom, [H]; 93.2
- C-C: NC=[C]C1CC1 + [CH2]O; 96.8
- C-N: amino radical, [NH2] + [CH]=C(CO)C1CC1; 103.4
- O-H: NC=C(C[O])C1CC1 + hydrogen atom, [H]; 104.0
- C-H: N[C]=C(CO)C1CC1 + hydrogen atom, [H]; 108.1
- C-H: NC=C(CO)C1[CH]C1 + hydrogen atom, [H]; 108.3
- C-C: NC=[C]CO + [CH]1CC1; 111.0

O=C(O)C(=CF)C1CC1:

- C-H: O=C(O)C(=CF)[C]1CC1 + hydrogen atom, [H]; 97.1
- C-C: O=[C]O + FC=[C]C1CC1; 103.1
- C-O: O=[C]C(=CF)C1CC1 + hydroxyl radical, [OH]; 107.1
- C-H: O=C(O)C(=CF)C1[CH]C1 + hydrogen atom, [H]; 108.5
- O-H: [O]C(=O)C(=CF)C1CC1 + hydrogen atom, [H]; 110.2
- C-H: O=C(O)C(=[C]F)C1CC1 + hydrogen atom, [H]; 114.1
- C-C: O=C(O)[C]=CF + [CH]1CC1; 115.2
- C-F: [CH]=C(C(=O)O)C1CC1 + fluorine atom, [F]; 124.5